## Conformers, computed (isolated molecules, atoms numbered as in the SMILES, hydrogens last, ±0.004 eV)

### Cc1ccc(C[C@@H](N)c2ccc(F)cc2)cc1

conformer: shape | energy above the lowest (eV)
1: C4-C5-C6-C7 83°; C5-C6-C7-N8 63°; C6-C7-N8-H26 -60°; C6-C7-C9-C10 100° | 0.000
2: C4-C5-C6-C7 -82°; C5-C6-C7-N8 177°; C6-C7-N8-H26 -60°; C6-C7-C9-C10 -80° | 0.007
3: C4-C5-C6-C7 89°; C5-C6-C7-N8 -63°; C6-C7-N8-H26 176°; C6-C7-C9-C10 84° | 0.032
4: C4-C5-C6-C7 94°; C5-C6-C7-N8 173°; C6-C7-N8-H26 57°; C6-C7-C9-C10 -77° | 0.055
5: C4-C5-C6-C7 94°; C5-C6-C7-N8 173°; C6-C7-N8-H26 175°; C6-C7-C9-C10 -72° | 0.058

### CC[C@@H]1CCC[C@H](CC#CC2CCCCC2)N1C(F)(F)CN

1: C1-C2-C3-C4 -64°; C6-C7-C8-C9 176°; C7-N17-C18-F19 18°; N17-C18-C21-N22 -57°; C18-C21-N22-H51 48°; C2 on C3 equatorial; C8 on C7 equatorial; C18 on N17 axial; C10 on C11 equatorial | 0.000
2: C1-C2-C3-C4 -172°; C6-C7-C8-C9 64°; C7-N17-C18-F19 68°; N17-C18-C21-N22 -53°; C18-C21-N22-H51 -175° | 0.011
3: C1-C2-C3-C4 -176°; C6-C7-C8-C9 -49°; C7-N17-C18-F19 -168°; N17-C18-C21-N22 65°; C18-C21-N22-H51 -170° | 0.030
4: C1-C2-C3-C4 -83°; C6-C7-C8-C9 170°; C7-N17-C18-F19 -29°; N17-C18-C21-N22 53°; C18-C21-N22-H51 169°; C2 on C3 equatorial; C8 on C7 equatorial; C18 on N17 axial; C10 on C11 equatorial | 0.043
5: C1-C2-C3-C4 74°; C6-C7-C8-C9 175°; C7-N17-C18-F19 -56°; N17-C18-C21-N22 177°; C18-C21-N22-H51 58° | 0.058

### CC(=O)c1cccc(S(=O)(=O)Nc2ccccc2)c1

1: C1-C2-C4-C5 -177°; C7-C8-S9-O10 -148°; C8-S9-N12-C13 57°; S9-N12-C13-C14 -112° | 0.000
2: C1-C2-C4-C5 -177°; C7-C8-S9-O10 32°; C8-S9-N12-C13 57°; S9-N12-C13-C14 65° | 0.042
3: C1-C2-C4-C5 -179°; C7-C8-S9-O10 28°; C8-S9-N12-C13 55°; S9-N12-C13-C14 65° | 0.042
4: C1-C2-C4-C5 -6°; C7-C8-S9-O10 16°; C8-S9-N12-C13 53°; S9-N12-C13-C14 64° | 0.067
5: C1-C2-C4-C5 1°; C7-C8-S9-O10 21°; C8-S9-N12-C13 -53°; S9-N12-C13-C14 121° | 0.071

### C=CCNS(=O)(=O)CC=C

1: C1-C2-C3-N4 120°; C2-C3-N4-S5 164°; C3-N4-S5-O6 -48°; N4-S5-C8-C9 62°; S5-C8-C9-C10 -113° | 0.000
2: C1-C2-C3-N4 -11°; C2-C3-N4-S5 93°; C3-N4-S5-O6 -140°; N4-S5-C8-C9 -65°; S5-C8-C9-C10 110° | 0.024
3: C1-C2-C3-N4 6°; C2-C3-N4-S5 -156°; C3-N4-S5-O6 -147°; N4-S5-C8-C9 -64°; S5-C8-C9-C10 109° | 0.028
4: C1-C2-C3-N4 122°; C2-C3-N4-S5 169°; C3-N4-S5-O6 18°; N4-S5-C8-C9 -66°; S5-C8-C9-C10 118° | 0.049
5: C1-C2-C3-N4 -5°; C2-C3-N4-S5 155°; C3-N4-S5-O6 13°; N4-S5-C8-C9 52°; S5-C8-C9-C10 103° | 0.057